# Calculated bond dissociation enthalpy by substituent (gas phase, 298.15 K, ±0.5 kcal/mol)

substituent: molecule | product | bond dissociation enthalpy (kcal/mol)
vinyl: C=CN1CCC(C(C)=O)CC1 | C=CN1[CH]CC(C(C)=O)CC1 + [H] | 90.8
isopropyl: CC(=O)C1CCN(C(C)C)CC1 | CC(=O)C1C[CH]N(C(C)C)CC1 + [H] | 91.0
aminomethyl: CC(=O)C1CCN(CN)CC1 | CC(=O)C1C[CH]N(CN)CC1 + [H] | 91.9
methylthio: CSN1CCC(C(C)=O)CC1 | CSN1[CH]CC(C(C)=O)CC1 + [H] | 92.5
acetyl: CC(=O)C1CCN(C(C)=O)CC1 | CC(=O)C1C[CH]N(C(C)=O)CC1 + [H] | 92.6
mercapto: CC(=O)C1CCN(S)CC1 | CC(=O)C1C[CH]N(S)CC1 + [H] | 93.4
carboxy: CC(=O)C1CCN(C(=O)O)CC1 | CC(=O)C1C[CH]N(C(=O)O)CC1 + [H] | 93.9
cyano: CC(=O)C1CCN(C#N)CC1 | CC(=O)C1C[CH]N(C#N)CC1 + [H] | 94.8